## Acidities, calculated (gas phase, 298.15 K, ±0.4 kcal/mol)

### CNC(=O)CCOC

ion formed,atom,deprotonation enthalpy (kcal/mol)
C[N-]C(=O)CCOC,N,359.6
CNC(=O)[CH-]COC,C,370.7

### CNC(=O)CN

ion formed,atom,deprotonation enthalpy (kcal/mol)
C[N-]C(=O)CN,N,359.1
CNC(=O)[CH-]N,C,378.6
CNC(=O)C[NH-],N,380.4

### CNC(=O)COC

ion formed,atom,deprotonation enthalpy (kcal/mol)
C[N-]C(=O)COC,N,360.6
CNC(=O)[CH-]OC,C,378.9

### CNC(=O)COC(C)=O

ion formed,atom,deprotonation enthalpy (kcal/mol)
C[N-]C(=O)COC(C)=O,N,354.7
[CH2-]C(=O)OCC(=O)NC,C,358.1
CNC(=O)[CH-]OC(C)=O,C,370.1